# Calculated isomers of C2H5BFNO4 (gas phase, 298.15 K, from a machine-learned potential, ±0.4 kcal/mol)

| isomer | relative enthalpy (kcal/mol) |
| --- | --- |
| O=[N+]([O-])[C@H](F)CB(O)O | 101.8 |
| O=C(O)[C@H](NF)B(O)O | 74.3 |
| O=C(O)N(CF)B(O)O | 0.0 |